**Electron affinities of radicals, calculated (isolated molecules, 298.15 K, from a machine-learned potential, ±0.4 kcal/mol)**

| radical | anion | electron affinity (kcal/mol) |
| --- | --- | --- |
| [O]C(=O)N1CC1 | O=C([O-])N1CC1 | 78.9 |